Tautomeric equilibria (calculated, gas phase, 298.15 K, ±1.7 kJ/mol):

{"tautomer_a": "CC#CCNC(=O)CF", "tautomer_b": "CC#CCN=C(O)CF", "delta_h_a_to_b_kj_per_mol": 68, "delta_g_a_to_b_kj_per_mol": 69, "b_at_equilibrium": "<1"}
{"tautomer_a": "CC#CCNC(=O)CF", "tautomer_b": "CC#CCNC(O)=CF", "delta_h_a_to_b_kj_per_mol": 115, "delta_g_a_to_b_kj_per_mol": 117, "b_at_equilibrium": "<1"}
{"tautomer_a": "O=CC1CCCC1C=O", "tautomer_b": "O=CC1CCCC1=CO", "delta_h_a_to_b_kj_per_mol": 21, "delta_g_a_to_b_kj_per_mol": 25, "b_at_equilibrium": "<1"}
{"tautomer_a": "O=CC1CCCC1C=O", "tautomer_b": "OC=C1CCCC1=CO", "delta_h_a_to_b_kj_per_mol": 46, "delta_g_a_to_b_kj_per_mol": 50, "b_at_equilibrium": "<1"}
{"tautomer_a": "Oc1ccc(S)s1", "tautomer_b": "O=C1CC=C(S)S1", "delta_h_a_to_b_kj_per_mol": -21, "delta_g_a_to_b_kj_per_mol": -21, "b_at_equilibrium": ">99"}
{"tautomer_a": "Oc1ccc(S)s1", "tautomer_b": "O=C1CCC(=S)S1", "delta_h_a_to_b_kj_per_mol": -41, "delta_g_a_to_b_kj_per_mol": -40, "b_at_equilibrium": ">99"}
{"tautomer_a": "Oc1ccc(S)s1", "tautomer_b": "OC1=CCC(=S)S1", "delta_h_a_to_b_kj_per_mol": 30, "delta_g_a_to_b_kj_per_mol": 31, "b_at_equilibrium": "<1"}